**Geometry, computed (isolated molecules, Å, at the energy minimum)**

28
C11H16O
H -0.6319 -4.5226 -0.3358
H -0.1026 -0.9660 -1.1217
H -0.8582 3.5134 0.4028
C 0.2605 1.7004 -0.0083
C 1.5216 1.3097 -0.7763
H 2.8642 -2.5166 0.9395
C 0.4243 1.3364 1.4647
C 0.8500 -3.0902 0.0730
C -0.4598 -3.4557 -0.4589
H 2.3749 1.8834 -0.4122
H -0.4684 1.6016 2.0336
H 1.2703 1.8739 1.8949
H 1.4103 1.5151 -1.8426
C -0.8939 -0.5020 -0.5441
H -1.8657 1.3199 -0.0578
C -1.6091 -2.7431 0.2582
H -2.5044 -0.8457 0.7786
C 0.0362 3.2043 -0.1397
H -0.5008 -3.2248 -1.5251
C 1.9196 -2.7786 0.5322
C -0.9750 0.9865 -0.5952
H -1.0842 1.3032 -1.6371
H 0.8852 3.7551 0.2671
O -2.4312 -3.3943 0.8693
H 1.7569 0.2522 -0.6522
H -0.0840 3.4920 -1.1853
H 0.6006 0.2679 1.5918
C -1.7053 -1.2753 0.1865

Structure: C#CCC(=O)/C=C/CC(C)(C)C

19
C5H8O6
H 0.0892 -1.9075 -0.6234
C 1.2049 0.3329 -0.7354
H -2.2856 -0.1533 3.6271
H -0.2352 1.6727 1.1707
C 1.3762 -0.3665 -2.0564
H -1.9509 0.1468 -0.4693
H 2.0478 0.0513 -0.1033
O -1.4062 0.0644 3.2908
O -2.5908 0.0864 1.3974
C -0.2347 0.5905 1.3039
H 2.0175 -0.1122 -3.7850
O 1.0881 -1.5184 -2.2753
C -0.0960 -0.0874 -0.0567
O 1.9283 0.4247 -2.9865
O -0.1198 -1.4619 0.2098
H 0.5938 0.3147 1.9502
O -1.1160 0.2996 -0.9344
C -1.5330 0.2145 1.9650
H 1.2225 1.4084 -0.8892

Structure: O=C(O)CC(O)(O)CC(=O)O

41
C15H24OS
H 1.0909 0.4081 -4.5285
C -1.0078 0.4980 -4.9077
H -2.0002 -0.4460 2.7686
H 1.0077 0.8144 4.6338
H -2.7112 2.2681 3.7501
C 0.6738 -0.3656 0.7236
H -0.8940 0.0815 -2.2450
C -1.2101 0.2250 3.1279
C 1.2414 0.4018 3.6550
C 0.4012 -1.1517 1.8476
H 0.3489 2.8019 -4.5321
O -1.5273 0.7037 4.4149
H -0.5223 2.5156 -3.0262
H 1.3779 1.2330 2.9620
H -2.9286 1.7416 5.4338
C 0.1166 -0.5176 3.1881
H -0.8994 1.0663 -5.8311
C 1.1602 -0.0394 -1.7106
C 0.9158 -0.9336 -0.5235
H 2.1821 -0.1435 3.7159
H -1.1241 -0.5541 -5.1684
C 0.3269 2.1891 -3.6312
H -1.1405 1.0641 2.4214
S 2.7549 -0.4020 -2.5338
H 3.4836 -0.4436 -1.4131
H 1.2420 2.3879 -3.0747
H -1.9272 0.8266 -4.4185
H 0.6123 -4.1935 0.3541
C 0.1894 0.7148 -3.9901
C 0.6254 -3.1171 0.4546
H 0.1710 -3.1599 2.5546
H 0.7029 0.7140 0.8180
C 0.0454 -0.1667 -2.7503
C 0.8938 -2.3241 -0.6506
C 0.3780 -2.5344 1.6957
H 1.2017 0.9910 -1.3593
H -0.0023 -1.3203 3.9196
H 1.1056 -2.7782 -1.6091
H -3.5748 0.7559 4.1032
C -2.7496 1.4019 4.4181
H -0.0297 -1.2130 -3.0568

Structure: COC[C@H](C)c1cccc([C@@H](S)CC(C)C)c1

42
C12H21N4O2PS2
C 0.6971 1.5570 0.5945
O 0.9081 -3.3233 -1.9787
H 0.1165 -0.0769 -3.2426
C -1.8764 -0.0613 -0.8428
H -1.4705 -2.0770 -0.3302
P -0.8623 0.1205 2.4825
H -0.4710 2.1187 3.8616
O 2.6144 -2.5164 -0.3494
C -0.0288 1.1245 3.7741
H 2.2837 -0.2405 -1.0621
H 0.4995 -0.9446 0.4949
H -2.8436 1.4323 3.1165
H 2.2222 2.1927 -2.2779
H -0.1218 0.6119 4.7311
N -3.6711 1.0820 -1.5463
H -1.0953 2.3049 1.5182
N 2.0326 2.2936 -1.2873
H 0.9956 2.5720 0.8519
H 2.8835 2.0179 -0.8089
C -2.6042 0.3740 2.9950
C -1.0388 -1.2989 -0.9638
H 1.0927 -3.7243 1.2487
H 0.1695 -4.4756 0.0610
C 0.4245 -1.1302 -0.5781
H 3.1535 -0.4765 -3.2596
N -2.9506 0.0256 -1.6910
C -0.7679 1.3555 1.0850
H 0.0613 1.7514 -1.4460
S 1.2497 -2.7158 -0.7318
C 1.1145 -0.1815 -2.8273
H -2.7673 -0.1354 3.9443
H 1.3726 0.8883 1.1399
H 2.0179 -0.4046 -4.7178
S -3.0485 2.0612 -0.3388
C 2.1500 -0.3545 -3.6468
H -3.2779 -0.0610 2.2582
C 0.9419 1.3988 -0.9070
C 1.2390 -0.0673 -1.3368
H -1.1166 -1.6517 -1.9912
C -1.7618 1.0121 0.0142
H 1.0324 1.2232 3.5509
N 0.5015 -3.6003 0.4395

Structure: C=C[C@H]1[C@H](N)C[C@H](P(C)C)c2snnc2C[C@H]1S(N)(=O)=O

42
C12H21N4O2PS2
H 3.2813 -1.1828 1.3551
H 0.8739 -2.7617 -0.2740
H -1.4963 3.5943 -0.8214
N 2.6507 -1.6594 0.7217
C -1.5787 0.2126 1.3463
S -1.8061 -3.1907 -0.8274
H 1.8885 4.8402 1.1233
C 1.6255 3.7982 1.3062
H -0.9754 -2.3630 1.1215
H 0.9952 3.7590 2.1946
H -1.4537 -2.6985 -2.9737
C 1.3702 -0.9499 0.6593
H 3.0922 -1.6358 -0.1920
H 1.4873 -1.6370 -3.6604
H 2.1484 0.6134 -0.6035
H -0.6824 5.0558 -0.2733
H 1.7738 -2.9608 -2.3974
C 0.4743 -1.7490 -0.3308
N -2.1290 -2.4514 -2.2643
H -1.8691 -0.1301 -0.7528
H -1.2673 3.8778 0.9166
C 1.5938 0.5361 0.3352
C 0.3418 1.4191 0.2349
H -0.2094 1.1063 -0.6565
C -0.9929 -1.9032 0.1280
H 2.2460 0.9314 1.1197
H 2.5514 3.2564 1.4936
O -0.8634 -4.2457 -1.0272
C 1.3446 -2.0002 -2.6520
N -1.8252 0.8109 3.4777
C -1.9115 -0.6748 0.1895
C -0.8163 3.9939 -0.0693
C -0.5841 1.1627 1.3786
H 0.9226 -1.0300 1.6526
H -3.0830 -2.6403 -2.5389
H -2.9353 -1.0214 0.3240
S -0.5509 1.7870 2.9560
P 0.8133 3.1641 -0.2131
N -2.2442 0.0532 2.5296
H 0.2228 -0.3491 -2.0569
C 0.6542 -1.2965 -1.7530
O -3.0777 -3.4412 -0.2260

Structure: C=C[C@H]1[C@@H](N)C[C@H](P(C)C)c2snnc2C[C@H]1S(N)(=O)=O

42
C12H21N4O2PS2
H 4.1001 1.5051 -2.5909
C -1.2893 0.4341 -0.8489
H 4.0131 -0.1812 0.0561
H 2.4048 1.9167 -2.8247
O -3.8967 -0.1516 1.7725
H -1.3230 0.4760 2.6956
H 1.5612 0.2760 0.0405
H 0.3675 1.5738 -1.6048
S -2.7944 -1.0438 1.9691
C 3.1042 1.4168 -2.1576
C 1.2339 -0.2496 -0.8620
C 3.9716 -0.8631 -0.7952
H -1.9229 3.5923 1.0193
N -0.1337 -3.2562 0.8643
H 3.7671 -1.8713 -0.4363
C -1.2764 -0.1017 1.7660
H 3.0988 1.9168 -1.1868
C -0.8691 3.3478 1.0595
C -0.0349 -0.9987 1.8926
H -2.3824 1.3350 0.7271
C 0.7967 -1.6133 -0.4437
O -2.6413 -1.7606 3.1954
N 0.1160 -3.9563 -0.1887
H 4.9439 -0.8739 -1.2863
C -0.4468 2.0936 0.8968
H -0.1766 4.1559 1.2471
H -2.4338 -2.9863 0.9288
P 2.6908 -0.3655 -2.0122
C -1.3704 0.9394 0.6268
H 0.6181 1.8951 0.9555
C 0.2243 -1.9418 0.7609
H -1.6243 -0.6020 -0.8693
N -2.8407 -2.0861 0.7021
N -2.1955 1.1831 -1.7190
H -0.0559 0.1528 -2.5419
S 0.8266 -3.0196 -1.3890
H -0.1306 -1.5798 2.8085
H 0.8264 -0.3397 2.0172
C 0.0827 0.5218 -1.5232
H -3.7850 -2.1473 0.3466
H -1.9748 2.1724 -1.6742
H -3.1493 1.0851 -1.3935

Structure: C=C[C@H]1[C@@H](N)C[C@H](P(C)C)c2snnc2C[C@@H]1S(N)(=O)=O